## Enthalpies of isomers (calculated, isolated molecules, 298.15 K)

### C8H14N4OS (±0.6 kcal/mol)

isomer: relative enthalpy (kcal/mol)
CC(C)O[C@@]1(N(C)C)Nc2snnc21: 62.3
c1nnn(CS[C@@H]2CCCOCC2)n1: 31.3
C1CSCO[C@@H](CCc2nn[nH]n2)C1: 21.0
CSCC(=O)c1nc(N(C)C)nn1C: 0.0

### C11H13NOS (±0.2 kcal/mol)

C[S@@](=O)C1=C[C@H](c2ccc(N)cc2)C1: 0.2
C[S@@](=O)C1=C[C@@H](c2ccc(N)cc2)C1: 0.0